# Calculated reaction enthalpies from bond strengths (isolated molecules, 298.15 K, bond dissociation enthalpies in kJ/mol, ±2 kJ/mol)

C#Cc1nnc(C(F)(F)F)[nH]1 + hydrogen ([H][H]) -> acetylene (C#C) + FC(F)(F)c1nnc[nH]1; broken C-C in C#Cc1nnc(C(F)(F)F)[nH]1 603.8, H-H in hydrogen ([H][H]) 435.4; formed C-H in acetylene (C#C) 557.2, C-H in FC(F)(F)c1nnc[nH]1 500.6; ΔH 1039.2 - 1057.8 = -18.6 kJ/mol